Bonds broken and formed, computed (gas phase, 298.15 K, bond dissociation enthalpies in kcal/mol, machine-learned potential, ±0.6 kcal/mol):

CCc1ccc2cc(SC)oc2c1 + ClCl → Cl + CCc1ccc2cc(SC)oc2c1Cl; broken H-C in CCc1ccc2cc(SC)oc2c1 115.0, Cl-Cl in ClCl 57.8; formed H-Cl in Cl 103.0, C-Cl in CCc1ccc2cc(SC)oc2c1Cl 98.1; ΔH 172.8 - 201.1 = -28.3 kcal/mol

C=CC(SC=CCCl)c1ccc(OC)cc1 + Br → COc1ccc(Br)cc1 + C=CCSC=CCCl; broken C-C in C=CC(SC=CCCl)c1ccc(OC)cc1 86.1, Br-H in Br 87.2; formed C-Br in COc1ccc(Br)cc1 82.8, C-H in C=CCSC=CCCl 82.9; ΔH 173.3 - 165.7 = 7.6 kcal/mol

CCC(O)CC(=O)CF + [H][H] → CCC(O)CC(C)=O + F; broken C-F in CCC(O)CC(=O)CF 104.1, H-H in [H][H] 104.1; formed C-H in CCC(O)CC(C)=O 96.4, F-H in F 136.3; ΔH 208.2 - 232.7 = -24.5 kcal/mol